## Acidities of NC1=CCCS1(=O)=O, calculated (isolated molecules, 298.15 K, ±0.02 eV)

| ion formed | atom | deprotonation enthalpy (eV) |
| --- | --- | --- |
| [NH-]C1=CCCS1(=O)=O | N | 15.350 |
| NC1=CC[CH-]S1(=O)=O | C | 16.134 |